Deprotonation enthalpies (computed, isolated molecules, 298.15 K, from a machine-learned potential, ±0.5 kcal/mol)

NCOC(=O)c1cccc(O)c1:

ion formed: atom | deprotonation enthalpy (kcal/mol)
NCOC(=O)c1cccc([O-])c1: O | 342.7

COC1CCN(C(C)C)C(=O)C1:

COC1[CH-]C(=O)N(C(C)C)CC1: C | 367.3

2-acetoxypyridine (CC(=O)Oc1ccccn1):

[CH2-]C(=O)Oc1ccccn1: C | 359.5

CN(C)CCCCC(N)=O:

CN(C)CCCCC([NH-])=O: N | 361.2
CN(C)CCC[CH-]C(N)=O: C | 375.2

CC(=O)NC1CC(S)C(=O)O1:

CC(=O)NC1CC([S-])C(=O)O1: S | 327.8
CC(=O)[N-]C1CC(S)C(=O)O1: N | 340.9
CC(=O)NC1C[C-](S)C(=O)O1: C | 349.0
[CH2-]C(=O)NC1CC(S)C(=O)O1: C | 360.9

C=C(C)C=CC(C=O)CC#N:

C=C(C)C=C[C-](C=O)CC#N: C | 333.3
C=C(C)C=CC(C=O)[CH-]C#N: C | 359.1